## Computed tautomers (gas phase, 298.15 K, from a machine-learned potential, ±2 kJ/mol)

tautomer A: tautomer B | ΔH (A to B) (kJ/mol) | ΔG (A to B) (kJ/mol) | B at equilibrium (%)
C[Si](C)(C)CC(=C(O)O)C(F)F: C[Si](C)(C)CC(C(=O)O)C(F)F | -91 | -92 | >99
C[Si](C)(C)CC(=CO)C(=O)O: C[Si](C)(C)CC(C=O)C(=O)O | 19 | 18 | <1
C[Si](C)(C)CC(C=O)=C(O)O: C[Si](C)(C)CC(C=O)C(=O)O | -13 | -14 | >99
C[Si](C)(C)CC(Cl)=C(O)O: C[Si](C)(C)CC(Cl)C(=O)O | -86 | -84 | >99
Cc1ccc(CC(=C(O)O)S(C)(=O)=O)cc1: Cc1ccc(CC(C(=O)O)S(C)(=O)=O)cc1 | -51 | -55 | >99
Cc1ccc(CC=C(O)O)cc1: Cc1ccc(CCC(=O)O)cc1 | -105 | -103 | >99
N#CC(CB(O)O)=C(O)O: N#CC(CB(O)O)C(=O)O | -66 | -66 | >99